Calculated electron affinities of radicals (isolated molecules, 298.15 K, ±0.5 kcal/mol):

radical,anion,electron affinity (kcal/mol)
[C]#CCC(C)CCC,[C-]#CCC(C)CCC,67.9
[C]#CCC(C)CCc1ccccc1,[C-]#CCC(C)CCc1ccccc1,71.8
[C]#CCC(C)CCl,[C-]#CCC(C)CCl,72.4
[C]#CCC(C)CN(C)C,[C-]#CCC(C)CN(C)C,66.8
[C]#CCC(C)CS(C)(=O)=O,[C-]#CCC(C)CS(C)(=O)=O,80.8
C#CCC(C)[CH]S(C)(=O)=O,C#CCC(C)[CH-]S(C)(=O)=O,50.5
C#CCC(C)CS([CH2])(=O)=O,C#CCC(C)CS([CH2-])(=O)=O,53.9